Proton affinities (computed, gas phase, 298.15 K, from a machine-learned potential, ±2 kJ/mol):

N#CCC(=O)CC(O)c1ccco1:

| ion formed | atom | proton affinity (kJ/mol) |
| --- | --- | --- |
| N#CCC(=[OH+])CC(O)c1ccco1 | O | 841 |
| N#CCC(=O)CC([OH2+])c1ccco1 | O | 834 |
| [NH+]#CCC(=O)CC(O)c1ccco1 | N | 810 |

CN(C)CCc1cccc(F)c1:

| ion formed | atom | proton affinity (kJ/mol) |
| --- | --- | --- |
| C[NH+](C)CCc1cccc(F)c1 | N | 972 |